# Geometry and vibrations (calculated, isolated molecules, Å, at the energy minimum)

## CN(C)[C@H]1CCCSSC1, C7H15NS2

Harmonic vibrations (cm^-1): 62, 90, 151, 169, 218, 227, 244, 264, 287, 298, 338, 356, 442, 446, 495, 528, 546, 665, 755, 791, 812, 863, 903, 937, 969, 1045, 1062, 1072, 1097, 1109, 1123, 1150, 1186, 1194, 1223, 1250, 1274, 1289, 1309, 1327, 1359, 1386, 1396, 1411, 1445, 1454, 1472, 1473, 1480, 1486, 1492, 1506, 1511, 1524, 2940, 2958, 3018, 3035, 3044, 3049, 3056, 3064, 3071, 3079, 3082, 3105, 3120, 3121, 3130
Zero-point energy: 573.2 kJ/mol
Entropy at 298.15 K (vibrations below 60 cm^-1 counted as 60): 434.0 J/(mol K)
Rotational constants (GHz): 1.628, 0.670, 0.559

25
C7H15NS2
H -2.671 1.759 -1.383
C 2.963 -0.215 0.441
H -0.909 -2.290 0.230
C -1.645 1.496 -1.129
C -0.231 -0.335 -0.433
N -1.606 0.122 -0.666
H -2.273 0.637 1.302
C -2.497 -0.045 0.469
H 3.908 0.286 0.222
H -0.564 -2.164 -1.498
H 0.462 -0.487 1.632
H -3.518 0.150 0.146
H 1.824 1.440 -0.308
H -0.171 1.080 1.179
H 2.116 1.459 1.421
C 1.848 0.808 0.584
H 3.089 -0.793 1.356
S 2.754 -1.412 -0.910
H -1.032 1.601 -2.022
H -1.292 2.217 -0.376
S 1.356 -2.653 -0.118
C 0.443 0.250 0.825
H -2.455 -1.065 0.845
H 0.333 0.013 -1.301
C -0.230 -1.860 -0.509

## CN(C)CC(=N)[S@](C)=O, C5H12N2OS

Harmonic vibrations (cm^-1): 73, 85, 97, 143, 198, 221, 250, 259, 291, 331, 337, 376, 391, 464, 494, 579, 615, 693, 877, 932, 953, 995, 1032, 1043, 1072, 1085, 1112, 1123, 1179, 1211, 1295, 1312, 1317, 1344, 1386, 1447, 1460, 1471, 1475, 1490, 1491, 1505, 1507, 1520, 1718, 2958, 2964, 2972, 3048, 3058, 3079, 3086, 3126, 3131, 3159, 3161, 3315
Zero-point energy: 462.4 kJ/mol
Entropy at 298.15 K (vibrations below 60 cm^-1 counted as 60): 426.9 J/(mol K)
Rotational constants (GHz): 2.269, 0.928, 0.841

21
C5H12N2OS
H 2.216 -1.191 -0.899
H 0.860 -0.343 1.838
H 0.344 2.781 -1.068
H 1.911 -2.315 0.440
C 1.465 -1.831 -0.441
O -2.321 2.483 -0.200
C -0.126 1.954 -1.595
H -0.564 2.300 -2.528
C -0.466 1.033 0.909
H -1.021 -2.663 -0.266
S -1.485 1.320 -0.596
H -1.630 -1.317 0.698
H 1.189 -2.606 -1.154
H 1.526 0.523 0.449
H -0.403 -2.402 1.381
H -1.505 2.360 1.702
N 0.289 -1.047 -0.102
N -0.742 1.708 1.934
C -0.743 -1.903 0.462
H 0.572 1.141 -1.786
C 0.633 0.016 0.824

## C#C[C@H]1C(=O)NC(=O)[C@H]1c1ccc(OC)cc1, C13H11NO3

Harmonic vibrations (cm^-1): 15, 36, 55, 90, 111, 123, 138, 171, 194, 232, 266, 319, 368, 377, 410, 421, 423, 478, 526, 537, 548, 619, 641, 647, 656, 667, 674, 698, 730, 770, 787, 822, 826, 843, 899, 926, 952, 974, 1011, 1031, 1080, 1090, 1134, 1183, 1188, 1201, 1210, 1214, 1226, 1254, 1287, 1312, 1327, 1341, 1355, 1371, 1375, 1459, 1480, 1507, 1517, 1557, 1632, 1666, 1810, 1851, 2189, 3023, 3037, 3092, 3107, 3160, 3171, 3180, 3208, 3222, 3464, 3621
Zero-point energy: 562.9 kJ/mol
Entropy at 298.15 K (vibrations below 60 cm^-1 counted as 60): 514.9 J/(mol K)
Rotational constants (GHz): 0.902, 0.290, 0.257

28
C13H11NO3
C 2.471 0.206 2.504
C 0.578 1.572 2.433
N 1.949 1.483 2.618
H -2.701 -1.092 -3.693
C 0.373 0.552 -1.784
C -0.925 0.235 -2.193
C 0.088 0.194 1.995
H 1.869 -3.645 0.137
C -1.888 -0.088 -1.244
C -2.444 -0.070 -3.977
O -0.075 2.572 2.569
H -3.191 0.617 -3.576
H 1.714 0.782 -0.152
C 1.697 -2.816 0.778
O 3.635 -0.081 2.552
H -2.420 0.010 -5.058
C -1.541 -0.092 0.108
H -0.806 -0.049 2.564
C 1.269 -0.737 2.374
H 2.522 2.284 2.827
O -1.144 0.269 -3.532
C 1.510 -1.872 1.500
H 1.108 0.800 -2.536
H 1.103 -1.108 3.390
H -2.897 -0.337 -1.531
C 0.699 0.541 -0.442
H -2.296 -0.345 0.841
C -0.257 0.216 0.527

## CC(C)CCCCC[N+](=O)[O-], C8H17NO2

Harmonic vibrations (cm^-1): 26, 28, 43, 77, 106, 110, 142, 220, 229, 252, 272, 299, 385, 403, 451, 469, 509, 630, 696, 743, 796, 835, 880, 900, 930, 937, 969, 979, 1013, 1050, 1072, 1083, 1101, 1165, 1170, 1204, 1219, 1242, 1277, 1291, 1330, 1336, 1345, 1368, 1374, 1380, 1404, 1408, 1415, 1423, 1424, 1483, 1485, 1488, 1494, 1496, 1502, 1512, 1513, 1519, 1613, 3003, 3010, 3015, 3023, 3026, 3029, 3044, 3049, 3056, 3077, 3096, 3097, 3102, 3105, 3110, 3116, 3169
Zero-point energy: 655.8 kJ/mol
Entropy at 298.15 K (vibrations below 60 cm^-1 counted as 60): 481.4 J/(mol K)
Rotational constants (GHz): 2.500, 0.335, 0.330

28
C8H17NO2
H -1.384 0.502 -0.913
H -0.433 1.612 -3.661
C -0.922 -1.634 -2.572
C 0.431 -0.317 -0.103
H -0.840 0.186 -4.619
H 1.617 1.495 3.510
C -0.262 -0.261 -2.575
C 0.415 0.451 1.211
C -0.332 0.407 -1.203
H 1.701 -0.046 4.410
H -1.968 -1.549 -2.270
N -0.204 0.713 4.118
H 0.726 -1.253 2.499
H 1.467 -0.470 -0.422
C -0.908 0.632 -3.627
H 0.795 -0.387 -2.833
O -0.863 -0.287 4.356
O -0.599 1.862 4.239
C 1.167 -0.272 2.319
H 0.850 1.443 1.061
C 1.192 0.503 3.622
H -0.623 0.611 1.518
H -0.431 -2.327 -1.890
H 0.058 1.426 -1.287
H 0.007 -1.310 0.061
H -0.899 -2.077 -3.568
H 2.205 -0.434 2.021
H -1.966 0.781 -3.401

## CC(=O)c1nc(CC[C@H](Cc2ccsn2)C(=O)O)n[nH]1, C12H14N4O3S

Harmonic vibrations (cm^-1): 28, 41, 44, 56, 67, 74, 90, 103, 120, 126, 150, 176, 209, 212, 286, 313, 322, 344, 359, 389, 466, 483, 508, 545, 550, 591, 617, 624, 630, 633, 655, 695, 697, 728, 749, 752, 762, 827, 848, 855, 884, 899, 931, 961, 970, 980, 1014, 1038, 1048, 1052, 1067, 1087, 1136, 1149, 1176, 1184, 1196, 1203, 1223, 1280, 1295, 1318, 1340, 1352, 1370, 1379, 1388, 1400, 1410, 1413, 1446, 1466, 1473, 1478, 1488, 1493, 1496, 1529, 1550, 1571, 1749, 1809, 3046, 3052, 3054, 3058, 3075, 3095, 3116, 3124, 3125, 3171, 3222, 3245, 3662, 3772
Zero-point energy: 689.3 kJ/mol
Entropy at 298.15 K (vibrations below 60 cm^-1 counted as 60): 595.5 J/(mol K)
Rotational constants (GHz): 0.543, 0.233, 0.192

34
C12H14N4O3S
H 1.266 -2.867 -0.167
N 1.332 -0.386 1.159
C -1.425 -2.047 -2.924
H 1.318 -0.616 -1.476
C -1.329 1.816 0.326
O -1.151 -3.218 -2.867
H -2.154 1.490 0.941
C -0.557 2.918 0.567
S 0.619 3.037 -0.653
N 0.134 1.697 -1.470
O 0.893 1.769 3.966
H 3.164 2.601 3.180
H -1.911 -0.689 -0.567
H 2.765 2.089 1.511
C 0.423 -2.193 -0.320
C 0.354 -1.284 0.859
N -0.664 -1.282 1.716
O -2.514 -1.600 -3.588
H -0.335 -0.271 -3.140
H -0.473 -2.810 -0.350
C -1.550 -0.085 -1.402
N -0.304 -0.334 2.599
H -0.629 3.625 1.378
H -2.428 0.218 -1.973
H 3.548 0.957 2.589
H -2.943 -2.384 -3.954
H 1.115 -2.127 -2.348
C -0.633 -0.916 -2.308
C -0.893 1.146 -0.851
C 0.637 -1.448 -1.644
C 1.496 1.302 3.020
C 0.879 0.195 2.256
H -0.884 -0.085 3.381
C 2.834 1.779 2.553

## NN([C@H](C(=O)[C@H]1CCOC1)C1CCC1)[C@]1(F)CCCSC1, C15H25FN2O2S

Harmonic vibrations (cm^-1): 7, 19, 25, 38, 49, 67, 93, 112, 127, 156, 160, 176, 184, 216, 242, 251, 272, 289, 294, 320, 332, 351, 361, 386, 410, 431, 469, 505, 559, 594, 614, 660, 675, 699, 728, 737, 754, 790, 808, 828, 834, 843, 851, 892, 897, 908, 914, 924, 936, 948, 954, 966, 970, 978, 989, 1002, 1024, 1045, 1069, 1074, 1092, 1102, 1110, 1112, 1121, 1146, 1151, 1191, 1202, 1208, 1212, 1229, 1235, 1251, 1252, 1256, 1264, 1270, 1275, 1283, 1293, 1300, 1303, 1314, 1323, 1326, 1334, 1345, 1365, 1370, 1382, 1391, 1396, 1405, 1421, 1460, 1470, 1481, 1483, 1490, 1491, 1492, 1509, 1516, 1528, 1651, 1767, 3017, 3019, 3034, 3039, 3044, 3046, 3052, 3052, 3071, 3072, 3080, 3085, 3094, 3101, 3110, 3114, 3120, 3122, 3123, 3125, 3135, 3136, 3140, 3469, 3606
Zero-point energy: 1043.0 kJ/mol
Entropy at 298.15 K (vibrations below 60 cm^-1 counted as 60): 629.4 J/(mol K)
Rotational constants (GHz): 0.352, 0.214, 0.158

46
C15H25FN2O2S
C 3.142 1.247 -0.352
H 0.959 -0.463 0.203
C -0.196 -1.616 -1.683
F -1.917 -0.089 -1.159
N 0.269 0.761 -1.318
H -0.943 2.379 -1.299
C 0.644 0.573 0.083
H 3.321 1.910 -1.195
H -0.256 0.438 4.321
N 0.006 2.137 -1.564
H 0.296 -0.675 2.378
H 4.808 0.902 1.150
C -1.037 0.566 3.576
H -0.359 -2.530 -4.314
H 0.799 -1.677 -2.131
H -2.571 -0.564 1.412
O -2.269 -1.417 3.273
H -1.417 1.149 -3.374
H -0.018 0.173 -3.850
C -2.315 -0.183 3.976
H -3.199 0.382 3.666
C -1.115 -2.672 -2.290
O -1.195 1.829 0.983
H 1.538 2.488 0.427
C -0.470 0.864 1.094
C -0.968 0.161 -3.311
H -1.957 -3.268 -4.192
C -1.793 -1.075 1.988
C -0.621 -0.101 2.251
C -1.313 -2.491 -3.784
H 0.164 2.327 -2.541
H 3.241 0.211 -0.682
H 2.608 0.051 1.952
H -1.504 -1.989 1.475
H -2.384 -0.406 5.036
H -0.675 -3.653 -2.099
C 1.837 1.442 0.442
C 3.915 1.493 0.963
H -1.224 1.628 3.434
H 2.385 1.674 2.637
H -0.092 -1.833 -0.622
C 2.629 1.120 1.733
C -0.686 -0.180 -1.850
H 4.154 2.548 1.087
H -2.085 -2.642 -1.793
S -2.137 -0.929 -4.136